**Calculated conformers of C=C[C@@H](NC(C)=O)OC/C=C/NC(C)=O (gas phase, atoms numbered as in the SMILES, hydrogens last, machine-learned potential, ±0.1 kcal/mol)**

conformer: shape, relative energy (kcal/mol)
1: C1-C2-C3-N4 17°; C2-C3-N4-C5 -129°; C3-N4-C5-C6 -173°; C2-C3-O8-C9 154°; C3-O8-C9-C10 77°, 0.00
2: C1-C2-C3-N4 -116°; C2-C3-N4-C5 -155°; C3-N4-C5-C6 -170°; C2-C3-O8-C9 94°; C3-O8-C9-C10 66°, 0.99
3: C1-C2-C3-N4 -122°; C2-C3-N4-C5 -138°; C3-N4-C5-C6 -178°; C2-C3-O8-C9 170°; C3-O8-C9-C10 -172°, 1.00
4: C1-C2-C3-N4 -120°; C2-C3-N4-C5 -151°; C3-N4-C5-C6 -169°; C2-C3-O8-C9 102°; C3-O8-C9-C10 82°, 1.97
5: C1-C2-C3-N4 111°; C2-C3-N4-C5 -136°; C3-N4-C5-C6 177°; C2-C3-O8-C9 170°; C3-O8-C9-C10 -176°, 2.01